**Bond dissociation enthalpies (computed, isolated molecules, 298.15 K, ±2 kJ/mol)**

CCOS(=O)(=O)OC:

{"bond": "C-C", "radicals_formed": "methyl radical ([CH3]) + [CH2]OS(=O)(=O)OC", "bond_dissociation_enthalpy_kj_per_mol": 386}
{"bond": "C-O", "radicals_formed": "ethyl radical ([CH2]C) + COS([O])(=O)=O", "bond_dissociation_enthalpy_kj_per_mol": 375}
{"bond": "O-S", "radicals_formed": "CC[O] + CO[S](=O)=O", "bond_dissociation_enthalpy_kj_per_mol": 356}
{"bond": "O-S", "radicals_formed": "CCO[S](=O)=O + methoxy radical (C[O])", "bond_dissociation_enthalpy_kj_per_mol": 354}
{"bond": "C-O", "radicals_formed": "CCOS([O])(=O)=O + methyl radical ([CH3])", "bond_dissociation_enthalpy_kj_per_mol": 364}
{"bond": "C-H", "radicals_formed": "[CH2]COS(=O)(=O)OC + hydrogen atom ([H])", "bond_dissociation_enthalpy_kj_per_mol": 432}
{"bond": "C-H", "radicals_formed": "C[CH]OS(=O)(=O)OC + hydrogen atom ([H])", "bond_dissociation_enthalpy_kj_per_mol": 414}
{"bond": "C-H", "radicals_formed": "[CH2]OS(=O)(=O)OCC + hydrogen atom ([H])", "bond_dissociation_enthalpy_kj_per_mol": 422}

COCC1C=CC(C(C)C)C=C1:

{"bond": "C-O", "radicals_formed": "methyl radical ([CH3]) + CC(C)C1C=CC(C[O])C=C1", "bond_dissociation_enthalpy_kj_per_mol": 350}
{"bond": "C-O", "radicals_formed": "methoxy radical (C[O]) + [CH2]C1C=CC(C(C)C)C=C1", "bond_dissociation_enthalpy_kj_per_mol": 363}
{"bond": "C-C", "radicals_formed": "[CH2]OC + CC(C)C1C=C[CH]C=C1", "bond_dissociation_enthalpy_kj_per_mol": 260}
{"bond": "C-C", "radicals_formed": "COCC1C=C[CH]C=C1 + isopropyl radical (C[CH]C)", "bond_dissociation_enthalpy_kj_per_mol": 265}
{"bond": "C-C", "radicals_formed": "C[CH]C1C=CC(COC)C=C1 + methyl radical ([CH3])", "bond_dissociation_enthalpy_kj_per_mol": 371}
{"bond": "C-H", "radicals_formed": "[CH2]OCC1C=CC(C(C)C)C=C1 + hydrogen atom ([H])", "bond_dissociation_enthalpy_kj_per_mol": 403}
{"bond": "C-H", "radicals_formed": "CO[CH]C1C=CC(C(C)C)C=C1 + hydrogen atom ([H])", "bond_dissociation_enthalpy_kj_per_mol": 399}
{"bond": "C-H", "radicals_formed": "COC[C]1C=CC(C(C)C)C=C1 + hydrogen atom ([H])", "bond_dissociation_enthalpy_kj_per_mol": 314}
{"bond": "C-H", "radicals_formed": "COCC1[C]=CC(C(C)C)C=C1 + hydrogen atom ([H])", "bond_dissociation_enthalpy_kj_per_mol": 458}
{"bond": "C-H", "radicals_formed": "COCC1C=[C]C(C(C)C)C=C1 + hydrogen atom ([H])", "bond_dissociation_enthalpy_kj_per_mol": 456}
{"bond": "C-H", "radicals_formed": "COCC1C=C[C](C(C)C)C=C1 + hydrogen atom ([H])", "bond_dissociation_enthalpy_kj_per_mol": 314}
{"bond": "C-H", "radicals_formed": "COCC1C=CC([C](C)C)C=C1 + hydrogen atom ([H])", "bond_dissociation_enthalpy_kj_per_mol": 405}
{"bond": "C-H", "radicals_formed": "[CH2]C(C)C1C=CC(COC)C=C1 + hydrogen atom ([H])", "bond_dissociation_enthalpy_kj_per_mol": 424}

NCc1cccc(NC(=O)C[N+](=O)[O-])c1:

{"bond": "C-N", "radicals_formed": "amino radical ([NH2]) + [CH2]c1cccc(NC(=O)C[N+](=O)[O-])c1", "bond_dissociation_enthalpy_kj_per_mol": 308}
{"bond": "C-C", "radicals_formed": "[CH2]N + O=C(C[N+](=O)[O-])Nc1c[c]ccc1", "bond_dissociation_enthalpy_kj_per_mol": 401}
{"bond": "C-N", "radicals_formed": "NCc1c[c]ccc1 + [NH]C(=O)C[N+](=O)[O-]", "bond_dissociation_enthalpy_kj_per_mol": 475}
{"bond": "C-N", "radicals_formed": "[NH]c1cccc(CN)c1 + O=[C]C[N+](=O)[O-]", "bond_dissociation_enthalpy_kj_per_mol": 363}
{"bond": "C-C", "radicals_formed": "NCc1cccc(N[C]=O)c1 + [CH2][N+](=O)[O-]", "bond_dissociation_enthalpy_kj_per_mol": 355}
{"bond": "N-H", "radicals_formed": "[NH]Cc1cccc(NC(=O)C[N+](=O)[O-])c1 + hydrogen atom ([H])", "bond_dissociation_enthalpy_kj_per_mol": 418}
{"bond": "C-H", "radicals_formed": "N[CH]c1cccc(NC(=O)C[N+](=O)[O-])c1 + hydrogen atom ([H])", "bond_dissociation_enthalpy_kj_per_mol": 335}
{"bond": "C-H", "radicals_formed": "NCc1[c]ccc(NC(=O)C[N+](=O)[O-])c1 + hydrogen atom ([H])", "bond_dissociation_enthalpy_kj_per_mol": 474}
{"bond": "C-H", "radicals_formed": "NCc1c[c]cc(NC(=O)C[N+](=O)[O-])c1 + hydrogen atom ([H])", "bond_dissociation_enthalpy_kj_per_mol": 472}
{"bond": "C-H", "radicals_formed": "NCc1cc[c]c(NC(=O)C[N+](=O)[O-])c1 + hydrogen atom ([H])", "bond_dissociation_enthalpy_kj_per_mol": 477}
{"bond": "N-H", "radicals_formed": "NCc1cccc([N]C(=O)C[N+](=O)[O-])c1 + hydrogen atom ([H])", "bond_dissociation_enthalpy_kj_per_mol": 404}
{"bond": "C-H", "radicals_formed": "NCc1cccc(NC(=O)[CH][N+](=O)[O-])c1 + hydrogen atom ([H])", "bond_dissociation_enthalpy_kj_per_mol": 399}
{"bond": "C-H", "radicals_formed": "NCc1[c]c(NC(=O)C[N+](=O)[O-])ccc1 + hydrogen atom ([H])", "bond_dissociation_enthalpy_kj_per_mol": 473}
{"bond": "C-N", "radicals_formed": "[CH2]C(=O)Nc1cccc(CN)c1 + O=[N+][O-]", "bond_dissociation_enthalpy_kj_per_mol": 228}

C=C([SiH3])C=CC(C)C:

{"bond": "C-Si", "radicals_formed": "C=[C]C=CC(C)C + [SiH3]", "bond_dissociation_enthalpy_kj_per_mol": 363}
{"bond": "C-C", "radicals_formed": "C=[C][SiH3] + [CH]=CC(C)C", "bond_dissociation_enthalpy_kj_per_mol": 452}
{"bond": "C-C", "radicals_formed": "[CH]=CC(=C)[SiH3] + isopropyl radical (C[CH]C)", "bond_dissociation_enthalpy_kj_per_mol": 417}
{"bond": "C-C", "radicals_formed": "C=C([SiH3])C=C[CH]C + methyl radical ([CH3])", "bond_dissociation_enthalpy_kj_per_mol": 290}
{"bond": "C-H", "radicals_formed": "[CH]=C([SiH3])C=CC(C)C + hydrogen atom ([H])", "bond_dissociation_enthalpy_kj_per_mol": 456}
{"bond": "Si-H", "radicals_formed": "C=C([SiH2])C=CC(C)C + hydrogen atom ([H])", "bond_dissociation_enthalpy_kj_per_mol": 381}
{"bond": "C-H", "radicals_formed": "C=C([SiH3])[C]=CC(C)C + hydrogen atom ([H])", "bond_dissociation_enthalpy_kj_per_mol": 420}
{"bond": "C-H", "radicals_formed": "C=C([SiH3])C=[C]C(C)C + hydrogen atom ([H])", "bond_dissociation_enthalpy_kj_per_mol": 452}
{"bond": "C-H", "radicals_formed": "C=C([SiH3])C=C[C](C)C + hydrogen atom ([H])", "bond_dissociation_enthalpy_kj_per_mol": 328}
{"bond": "C-H", "radicals_formed": "[CH2]C(C)C=CC(=C)[SiH3] + hydrogen atom ([H])", "bond_dissociation_enthalpy_kj_per_mol": 429}